## Calculated effects of one substituent (isolated molecules, 298.15 K, ±3 kJ/mol)

### Bond dissociation enthalpy

substituent: molecule | product | bond dissociation enthalpy (kJ/mol)
- bromo: CC(=O)N1CCC(Br)CC1 | CC(=O)N1C[CH]C(Br)CC1 + [H] | 407.5
- tert-butyl: CC(=O)N1CCC(C(C)(C)C)CC1 | CC(=O)N1C[CH]C(C(C)(C)C)CC1 + [H] | 417.3
- mercapto: CC(=O)N1CCC(S)CC1 | CC(=O)N1C[CH]C(S)CC1 + [H] | 418.6
- isopropyl: CC(=O)N1CCC(C(C)C)CC1 | CC(=O)N1C[CH]C(C(C)C)CC1 + [H] | 419.2
- H: CC(=O)N1CCCCC1 | CC(=O)N1C[CH]CCC1 + [H] | 420.3
- acetyl: CC(=O)C1CCN(C(C)=O)CC1 | CC(=O)C1[CH]CN(C(C)=O)CC1 + [H] | 420.5
- methylthio: CSC1CCN(C(C)=O)CC1 | CSC1[CH]CN(C(C)=O)CC1 + [H] | 421.5
- carboxy: CC(=O)N1CCC(C(=O)O)CC1 | CC(=O)N1C[CH]C(C(=O)O)CC1 + [H] | 422.9
- acetoxy: CC(=O)OC1CCN(C(C)=O)CC1 | CC(=O)OC1[CH]CN(C(C)=O)CC1 + [H] | 423.8
- hydroxy: CC(=O)N1CCC(O)CC1 | CC(=O)N1C[CH]C(O)CC1 + [H] | 424.1
- trifluoromethyl: CC(=O)N1CCC(C(F)(F)F)CC1 | CC(=O)N1C[CH]C(C(F)(F)F)CC1 + [H] | 424.2
- ethynyl: C#CC1CCN(C(C)=O)CC1 | C#CC1[CH]CN(C(C)=O)CC1 + [H] | 425.8

### Hydrogenation of the C=N bond with [H][H]

- trifluoromethoxy: N=C(CC(N)=O)OCOC(F)(F)F | NC(=O)CC(N)OCOC(F)(F)F | -77.1
- chloro: N=C(CC(N)=O)OCCl | NC(=O)CC(N)OCCl | -74.0
- propynyl: CC#CCOC(=N)CC(N)=O | CC#CCOC(N)CC(N)=O | -63.4
- H: COC(=N)CC(N)=O | COC(N)CC(N)=O | -60.6
- 4-fluorophenyl: N=C(CC(N)=O)OCc1ccc(F)cc1 | NC(=O)CC(N)OCc1ccc(F)cc1 | -59.1
- chloromethyl: N=C(CC(N)=O)OCCCl | NC(=O)CC(N)OCCCl | -57.5
- acetamido: CC(=O)NCOC(=N)CC(N)=O | CC(=O)NCOC(N)CC(N)=O | -48.1

### Loss of hydrogen chloride

substituent: molecule | product | reaction enthalpy (kJ/mol)
- isopropenyl: C=C(C)C(Cl)CCS(C)(=O)=O | C=C(C)C=CCS(C)(=O)=O + Cl | 42.6
- amino: CS(=O)(=O)CCC(N)Cl | CS(=O)(=O)CC=CN + Cl | 48.2
- 4-methylphenyl: Cc1ccc(C(Cl)CCS(C)(=O)=O)cc1 | Cc1ccc(C=CCS(C)(=O)=O)cc1 + Cl | 50.0
- phenyl: CS(=O)(=O)CCC(Cl)c1ccccc1 | CS(=O)(=O)CC=Cc1ccccc1 + Cl | 50.1
- 4-fluorophenyl: CS(=O)(=O)CCC(Cl)c1ccc(F)cc1 | CS(=O)(=O)CC=Cc1ccc(F)cc1 + Cl | 50.9
- H: CS(=O)(=O)CCCCl | C=CCS(C)(=O)=O + Cl | 60.9
- methoxy: COC(Cl)CCS(C)(=O)=O | COC=CCS(C)(=O)=O + Cl | 64.7